Computed tautomers (isolated molecules, 298.15 K, ±2 kJ/mol)

tautomer A,tautomer B,ΔH (A to B) (kJ/mol),ΔG (A to B) (kJ/mol)
C=CC(C=C)CC(C=C)C=C(O)O,C=CC(C=C)CC(C=C)CC(=O)O,-107,-104
C=CC(=CO)CC(C=C)C(=C)C,C=CC(C=O)CC(C=C)C(=C)C,-20,-21